# Enthalpies of isomers, computed (gas phase, 298.15 K)

## C7H6F3NO2S (±0.6 kcal/mol)

isomer: relative enthalpy (kcal/mol)
- CS(=O)(=O)c1ccc(C(F)(F)F)nc1: 0.0
- CS(=O)(=O)c1ccnc(C(F)(F)F)c1: 0.4
- CS(=O)(=O)c1cccnc1C(F)(F)F: 5.7
- FC(F)(F)Oc1snc2c1COCC2: 5.8
- C[S@](=O)c1cccnc1OC(F)(F)F: 6.7
- O/N=C(/COC(F)(F)F)c1cccs1: 26.6

## C4H6O (±0.2 kcal/mol)

- C=C/C=C/O: 0.0
- CC#CCO: 17.5

## C4H8FNO2 (±0.4 kcal/mol)

- CCOC(=O)[C@H](N)F: 0.0
- C[C@H](N)C(=O)OCF: 2.1
- CC(C)N(F)C(=O)O: 35.5
- CC[C@H](NF)C(=O)O: 38.6
- O[C@H]1CN(F)CCO1: 58.8

## C7H13NO2 (±0.2 kcal/mol)

- O/N=C/[C@H]1CCC[C@@H](O)C1: 0.0
- O/N=C/[C@H]1CCC[C@H](O)C1: 0.3
- O/N=C\[C@H]1CCC[C@@H](O)C1: 0.4
- O/N=C\[C@H]1CCC[C@H](O)C1: 0.6

## C12H21Cl (±0.2 kcal/mol)

- CC(C)[C@H]1CC[C@H]2C[C@@H](Cl)CC[C@@H]21: 0.0
- CC(C)[C@H]1CC[C@H]2C[C@H](Cl)CC[C@@H]21: 0.2
- CC(C)[C@H]1CC[C@H]2C[C@@H](Cl)CC[C@H]21: 1.8
- CC(C)[C@H]1CC[C@H]2C[C@H](Cl)CC[C@H]21: 4.8

## C13H18N6O2S2 (±1 kcal/mol)

- Cc1ncnnc1NCc1c(N)nsc1S(=O)(=O)[C@@H]1C[C@H](C)C1: 0.0
- CN(C)c1c(S(=O)(=O)NCc2ncns2)nnc2c1CCCC2: 0.6

## C13H28Si (±0.2 kcal/mol)

- CC(C)(C)[C@@H]1CC[C@@H]([Si](C)(C)C)CC1: 0.0
- CC(C)(C)[C@@H]1CC[C@H]([Si](C)(C)C)CC1: 2.2

## C4H6ClNO (±0.17 kcal/mol)

- NC(=O)C/C=C\Cl: 0.0
- NC(=O)C/C=C/Cl: 1.9